Calculated forces (kcal/mol/Å, ±0.2) and positions (Å), distorted molecules. Atoms in the order of the SMILES, hydrogens last

CC(=O)N/C(C)=C/c1ccncc1

Energy above the relaxed shape: 39.9 kcal/mol

25
forces, positions
C -16.3 51.8 0.3 -3.232 -1.146 2.818
C -1.9 -197.6 9.3 -2.091 -1.386 1.928
O -31.8 81.3 19.9 -1.712 -2.615 1.699
N 23.1 190.3 -42.7 -1.469 -0.419 1.407
C -19.6 49.4 -30.7 -0.319 -0.386 0.550
C 64.7 45.6 12.9 0.565 -1.567 0.661
C -21.7 -58.4 61.9 -0.165 0.752 -0.292
C -5.0 78.6 10.2 0.932 0.969 -1.211
C -16.9 -47.6 28.4 1.355 2.355 -1.440
C 16.5 34.2 -23.7 2.402 2.570 -2.305
N -36.7 -15.2 20.9 2.994 1.622 -3.065
C 102.3 41.2 -58.6 2.451 0.367 -2.886
C -48.1 -84.8 -3.0 1.563 0.018 -1.955
H 12.4 4.2 21.2 -2.929 -1.174 3.835
H -23.0 -33.6 -11.9 -3.957 -1.888 2.744
H 12.7 -11.2 3.0 -3.760 -0.181 2.637
H 35.6 -69.8 -11.2 -1.947 0.582 1.554
H -0.6 -24.6 -4.3 0.165 -2.354 0.077
H -34.5 -19.6 4.8 1.598 -1.209 0.295
H -12.0 -6.9 -20.4 0.734 -1.801 1.735
H 13.5 -9.3 -7.5 -0.912 1.552 -0.130
H 6.8 -9.2 -14.4 0.910 3.147 -0.814
H -6.9 -27.5 7.8 2.763 3.620 -2.489
H -23.4 -3.2 14.5 3.020 -0.314 -3.550
H 11.1 42.1 13.4 1.215 -1.075 -2.019

CC(C)(C)/C=C/[C@@H](C=O)CCO

Energy above the relaxed shape: 60.0 kcal/mol

30
forces, positions
C 87.7 26.4 27.1 1.083 1.903 -2.030
C 20.4 -55.4 -78.8 0.943 0.487 -1.718
C 34.6 32.2 4.4 0.702 -0.241 -3.158
C -49.3 -19.1 -136.8 2.211 -0.176 -1.070
C -110.6 -33.8 125.9 -0.262 0.273 -1.004
C 85.3 36.5 -119.3 -0.390 -0.341 0.324
C -14.2 58.3 -31.6 -1.632 -0.478 1.062
C -47.7 -76.7 -37.1 -1.849 -1.893 1.210
O 8.4 8.9 -1.9 -2.039 -2.522 2.230
C 20.7 -5.0 79.3 -1.630 0.303 2.315
C 36.6 20.4 -3.8 -0.338 0.172 3.188
O -48.9 -18.4 20.1 0.200 -1.155 3.216
H -9.9 -5.2 12.3 1.971 2.104 -2.677
H -56.2 17.1 -25.5 0.312 2.409 -2.471
H 5.7 20.0 3.8 1.258 2.353 -1.062
H 1.6 15.9 10.3 -0.197 0.019 -3.726
H 12.4 -36.4 -7.9 0.520 -1.240 -2.870
H -32.6 -20.7 27.1 1.614 -0.012 -3.837
H -4.9 -15.1 -3.8 3.026 0.015 -1.784
H 8.1 -7.0 7.3 2.000 -1.223 -0.948
H 28.9 55.9 118.2 2.531 0.321 -0.303
H 51.3 -20.5 21.3 -1.275 0.706 -1.461
H -29.4 15.4 -7.1 0.556 -0.796 0.742
H 2.7 -26.4 17.9 -2.367 0.022 0.356
H 9.7 22.0 36.9 -1.952 -2.468 0.179
H -9.0 20.1 -16.6 -1.709 1.358 2.215
H -5.3 -1.1 -6.2 -2.439 -0.011 2.980
H -8.1 -30.3 -36.3 -0.417 0.704 4.226
H -24.3 -5.2 5.6 0.522 0.725 2.708
H 36.2 27.3 -4.9 -0.579 -1.782 3.364

C=C[C@@H](OC)S/C=C/CF

Energy above the relaxed shape: 8.9 kcal/mol

21
forces, positions
C -51.7 45.5 -17.7 -1.439 -2.006 -1.194
C 46.9 -38.2 21.9 -1.999 -0.908 -0.615
C -23.0 -5.8 -27.1 -1.519 -0.376 0.745
O 9.3 -12.4 -3.0 -0.586 -1.233 1.270
C -28.5 -10.1 8.0 -0.240 -0.971 2.611
S 1.0 14.9 3.0 -0.921 1.324 0.523
C -47.2 -45.7 12.2 0.454 1.055 -0.533
C 38.1 40.7 12.3 1.387 1.937 -0.713
C -11.7 -30.3 -79.7 2.513 1.684 -1.614
F 29.1 3.2 28.9 3.726 1.668 -1.033
H 22.3 -17.7 13.6 -0.674 -2.536 -0.721
H 9.7 2.1 14.9 -1.829 -2.325 -2.175
H -19.7 11.8 -12.8 -2.747 -0.330 -1.074
H 8.9 -0.2 -2.2 -2.406 -0.251 1.402
H 7.1 3.4 -2.1 0.417 -1.765 2.940
H 11.8 8.8 3.8 0.162 0.019 2.707
H 6.6 2.3 -1.4 -1.157 -1.034 3.226
H 4.7 9.9 -0.2 0.433 0.069 -1.009
H -3.8 -8.0 -6.1 1.416 2.879 -0.149
H -6.6 -8.9 13.6 2.588 2.442 -2.433
H -3.4 34.8 19.9 2.408 0.662 -2.150

CC#CCC(=N)[SiH3]

Energy above the relaxed shape: 19.8 kcal/mol

16
forces, positions
C -0.2 -0.3 -0.4 0.181 -3.087 -0.229
C 1.0 -1.5 -0.5 -0.380 -1.779 0.095
C -3.1 -0.1 0.4 -0.845 -0.701 0.368
C -5.1 -21.9 -17.8 -1.322 0.650 0.668
C -24.9 -81.9 -54.3 -0.214 1.675 0.529
N 102.0 150.6 38.5 -0.315 2.476 1.446
Si 1.7 2.1 0.3 1.010 1.522 -0.909
H 0.1 0.2 0.1 -0.504 -3.660 -0.851
H 0.2 -0.2 -0.1 1.119 -2.975 -0.770
H 0.1 -0.3 0.3 0.378 -3.656 0.676
H -0.6 -1.1 -0.2 -2.118 0.912 -0.034
H 1.5 0.3 -0.9 -1.734 0.717 1.674
H -71.4 -47.3 31.8 0.598 3.254 1.205
H -0.6 0.2 1.6 0.297 1.224 -2.167
H 0.0 0.7 0.4 1.690 2.829 -1.008
H -0.8 0.3 0.7 2.008 0.470 -0.650